**Effects of one substituent, computed (isolated molecules, 298.15 K, ±0.5 kcal/mol)**

Bond dissociation enthalpy

| substituent | molecule | product | bond dissociation enthalpy (kcal/mol) |
| --- | --- | --- | --- |
| fluoro | NCNC(=O)CF | N[CH]NC(=O)CF + [H] | 91.4 |
| methylsulfonyl | CS(=O)(=O)CC(=O)NCN | CS(=O)(=O)CC(=O)N[CH]N + [H] | 92.8 |
| formyl | NCNC(=O)CC=O | N[CH]NC(=O)CC=O + [H] | 93.1 |
| acetyl | CC(=O)CC(=O)NCN | CC(=O)CC(=O)N[CH]N + [H] | 93.1 |
| nitro | NCNC(=O)C[N+](=O)[O-] | N[CH]NC(=O)C[N+](=O)[O-] + [H] | 93.2 |
| carbamoyl | NCNC(=O)CC(N)=O | N[CH]NC(=O)CC(N)=O + [H] | 93.3 |
| methoxycarbonyl | COC(=O)CC(=O)NCN | COC(=O)CC(=O)N[CH]N + [H] | 93.3 |
| dimethylamino | CN(C)CC(=O)NCN | CN(C)CC(=O)N[CH]N + [H] | 93.3 |
| aminomethyl | NCCC(=O)NCN | N[CH]NC(=O)CCN + [H] | 93.3 |
| cyano | N#CCC(=O)NCN | N#CCC(=O)N[CH]N + [H] | 93.4 |
| methoxy | COCC(=O)NCN | COCC(=O)N[CH]N + [H] | 93.4 |
| propargyl | C#CCCC(=O)NCN | C#CCCC(=O)N[CH]N + [H] | 93.5 |
| hydroxymethyl | NCNC(=O)CCO | N[CH]NC(=O)CCO + [H] | 93.6 |
| ethynyl | C#CCC(=O)NCN | C#CCC(=O)N[CH]N + [H] | 93.6 |
| methyl | CCC(=O)NCN | CCC(=O)N[CH]N + [H] | 93.6 |
| 4-aminophenyl | NCNC(=O)Cc1ccc(N)cc1 | N[CH]NC(=O)Cc1ccc(N)cc1 + [H] | 93.7 |
| carboxy | NCNC(=O)CC(=O)O | N[CH]NC(=O)CC(=O)O + [H] | 93.7 |
| tert-butyl | CC(C)(C)CC(=O)NCN | CC(C)(C)CC(=O)N[CH]N + [H] | 93.7 |
| trifluoromethyl | NCNC(=O)CC(F)(F)F | N[CH]NC(=O)CC(F)(F)F + [H] | 93.8 |
| dimethoxyphosphoryloxy | COP(=O)(OC)OCC(=O)NCN | COP(=O)(OC)OCC(=O)N[CH]N + [H] | 94.6 |

Proton affinity

| substituent | molecule | product | proton affinity (kcal/mol) |
| --- | --- | --- | --- |
| nitro | CCN1CCN([N+](=O)[O-])CC1 | CC[NH+]1CCN([N+](=O)[O-])CC1 | 220.7 |
| fluoro | CCN1CCN(F)CC1 | CC[NH+]1CCN(F)CC1 | 224.9 |
| chloro | CCN1CCN(Cl)CC1 | CC[NH+]1CCN(Cl)CC1 | 225.9 |
| acetyl | CCN1CCN(C(C)=O)CC1 | CC[NH+]1CCN(C(C)=O)CC1 | 226.9 |
| mercapto | CCN1CCN(S)CC1 | CC[NH+]1CCN(S)CC1 | 228.5 |
| methoxycarbonyl | CCN1CCN(C(=O)OC)CC1 | CC[NH+]1CCN(C(=O)OC)CC1 | 228.5 |
| vinyl | C=CN1CCN(CC)CC1 | C=CN1CC[NH+](CC)CC1 | 230.0 |
| methylthio | CCN1CCN(SC)CC1 | CC[NH+]1CCN(SC)CC1 | 230.3 |
| hydroxy | CCN1CCN(O)CC1 | CC[NH+]1CCN(O)CC1 | 230.5 |
| amino | CCN1CCN(N)CC1 | CC[NH+]1CCN(N)CC1 | 231.0 |
| acetoxy | CCN1CCN(OC(C)=O)CC1 | CC[NH+]1CCN(OC(C)=O)CC1 | 231.5 |
| phenyl | CCN1CCN(c2ccccc2)CC1 | CC[NH+]1CCN(c2ccccc2)CC1 | 231.7 |
| H | CCN1CCNCC1 | CC[NH+]1CCNCC1 | 232.9 |
| dimethylamino | CCN1CCN(N(C)C)CC1 | CC[NH+]1CCN(N(C)C)CC1 | 233.2 |
| hydroxymethyl | CCN1CCN(CO)CC1 | CC[NH+]1CCN(CO)CC1 | 233.4 |
| cyclopropyl | CCN1CCN(C2CC2)CC1 | CC[NH+]1CCN(C2CC2)CC1 | 233.5 |
| benzyl | CCN1CCN(Cc2ccccc2)CC1 | CC[NH+]1CCN(Cc2ccccc2)CC1 | 234.0 |
| aminomethyl | CCN1CCN(CN)CC1 | CC[NH+]1CCN(CN)CC1 | 234.6 |
| isopropyl | CCN1CCN(C(C)C)CC1 | CC[NH+]1CCN(C(C)C)CC1 | 234.7 |
| tert-butyl | CCN1CCN(C(C)(C)C)CC1 | CC[NH+]1CCN(C(C)(C)C)CC1 | 235.4 |